# Enthalpies of homolysis (calculated, isolated molecules, 298.15 K, some bonds left out, ±2 kJ/mol)

## C#Cc1ccc(S)cn1

| bond | radicals formed | enthalpy of homolysis (kJ/mol) |
| --- | --- | --- |
| C-C | [C]#C + Sc1cc[c]nc1 | 561 |
| C-S | C#Cc1cc[c]cn1 + [SH] | 370 |
| C-H | [C]#Cc1ccc(S)cn1 + [H] | 551 |
| C-H | C#Cc1[c]cc(S)cn1 + [H] | 476 |
| C-H | C#Cc1c[c]c(S)cn1 + [H] | 472 |
| S-H | C#Cc1ccc([S])cn1 + [H] | 336 |
| C-H | C#Cc1ccc(S)[c]n1 + [H] | 448 |

## C=CCC(C)(C)C(C)C

| bond | radicals formed | enthalpy of homolysis (kJ/mol) |
| --- | --- | --- |
| C-C | [CH]=C + [CH2]C(C)(C)C(C)C | 419 |
| C-C | [CH2]C=C + C[C](C)C(C)C | 295 |
| C-C | C=CC[C](C)C(C)C + [CH3] | 359 |
| C-C | C=CC[C](C)C + C[CH]C | 345 |
| C-C | C=CCC(C)(C)[CH]C + [CH3] | 361 |
| C-H | [CH]=CCC(C)(C)C(C)C + [H] | 464 |
| C-H | C=[C]CC(C)(C)C(C)C + [H] | 448 |
| C-H | C=C[CH]C(C)(C)C(C)C + [H] | 367 |
| C-H | [CH2]C(C)(CC=C)C(C)C + [H] | 423 |
| C-H | C=CCC(C)(C)[C](C)C + [H] | 402 |
| C-H | [CH2]C(C)C(C)(C)CC=C + [H] | 422 |

## CC(C)(C)NC(N)=O

| bond | radicals formed | enthalpy of homolysis (kJ/mol) |
| --- | --- | --- |
| C-C | [CH3] + C[C](C)NC(N)=O | 353 |
| C-N | C[C](C)C + [NH]C(N)=O | 377 |
| C-N | CC(C)(C)[NH] + N[C]=O | 391 |
| C-N | CC(C)(C)N[C]=O + [NH2] | 398 |
| C-H | [CH2]C(C)(C)NC(N)=O + [H] | 431 |
| N-H | CC(C)(C)[N]C(N)=O + [H] | 434 |
| N-H | CC(C)(C)NC([NH])=O + [H] | 447 |

## BCC=C

| bond | radicals formed | enthalpy of homolysis (kJ/mol) |
| --- | --- | --- |
| C-B | [BH2] + [CH2]C=C | 376 |
| C-C | B[CH2] + [CH]=C | 388 |
| C-H | B[CH]C=C + [H] | 330 |
| C-H | BC[C]=C + [H] | 448 |
| C-H | BCC=[CH] + [H] | 466 |

## CC(=O)ONC[N+](=O)[O-]

| bond | radicals formed | enthalpy of homolysis (kJ/mol) |
| --- | --- | --- |
| C-C | [CH3] + O=[C]ONC[N+](=O)[O-] | 401 |
| C-O | C[C]=O + [O]NC[N+](=O)[O-] | 306 |
| N-O | CC([O])=O + [NH]C[N+](=O)[O-] | 236 |
| C-N | CC(=O)O[NH] + [CH2][N+](=O)[O-] | 319 |
| C-H | [CH2]C(=O)ONC[N+](=O)[O-] + [H] | 413 |
| N-H | CC(=O)O[N]C[N+](=O)[O-] + [H] | 391 |
| C-H | CC(=O)ON[CH][N+](=O)[O-] + [H] | 387 |
| C-N | [CH2]NOC(C)=O + O=[N+][O-] | 243 |

## CC(=O)OOCC(C)C

| bond | radicals formed | enthalpy of homolysis (kJ/mol) |
| --- | --- | --- |
| C-O | C[C]=O + CC(C)CO[O] | 324 |
| O-O | CC([O])=O + CC(C)C[O] | 151 |
| C-O | CC(=O)O[O] + [CH2]C(C)C | 321 |
| C-C | C[CH]COOC(C)=O + [CH3] | 371 |
| C-H | [CH2]C(=O)OOCC(C)C + [H] | 414 |
| C-H | C[C](C)COOC(C)=O + [H] | 404 |
| C-H | [CH2]C(C)COOC(C)=O + [H] | 425 |

## CC(=O)OCP(C)(C)=O

| bond | radicals formed | enthalpy of homolysis (kJ/mol) |
| --- | --- | --- |
| C-C | [CH3] + CP(C)(=O)CO[C]=O | 397 |
| C-O | C[C]=O + CP(C)(=O)C[O] | 395 |
| C-O | CC([O])=O + [CH2]P(C)(C)=O | 356 |
| C-P | [CH2]OC(C)=O + C[P](C)=O | 338 |
| C-P | CC(=O)OC[P](C)=O + [CH3] | 366 |
| C-H | [CH2]C(=O)OCP(C)(C)=O + [H] | 412 |
| C-H | CC(=O)O[CH]P(C)(C)=O + [H] | 402 |
| C-H | [CH2]P(C)(=O)COC(C)=O + [H] | 430 |

## C=CN(C)CCN

| bond | radicals formed | enthalpy of homolysis (kJ/mol) |
| --- | --- | --- |
| C-N | [CH]=C + C[N]CCN | 397 |
| C-N | C=C[N]CCN + [CH3] | 287 |
| C-N | C=C[N]C + [CH2]CN | 296 |
| C-C | [CH2]N(C)C=C + [CH2]N | 307 |
| C-N | [CH2]CN(C)C=C + [NH2] | 361 |
| C-H | [CH]=CN(C)CCN + [H] | 473 |
| C-H | C=[C]N(C)CCN + [H] | 447 |
| C-H | [CH2]N(C=C)CCN + [H] | 378 |
| C-H | C=CN(C)[CH]CN + [H] | 385 |
| C-H | C=CN(C)C[CH]N + [H] | 379 |
| N-H | C=CN(C)CC[NH] + [H] | 420 |